**Computed reaction enthalpies from bond strengths (isolated molecules, 298.15 K, bond dissociation enthalpies in kJ/mol, ±2 kJ/mol)**

CN1CCC(C(=O)O)C1 + hydrogen chloride, Cl → chloromethane, CCl + O=C(O)C1CCNC1: ΔH 22.0 kJ/mol
  broken: C-N in CN1CCC(C(=O)O)C1 328.4, Cl-H in hydrogen chloride, Cl 431.1
  formed: C-Cl in chloromethane, CCl 349.7, N-H in O=C(O)C1CCNC1 387.8

CN1CCC(F)C1 + hydrogen sulfide, S → FC1CCN(S)C1 + methane, C: ΔH 17.4 kJ/mol
  broken: N-C in CN1CCC(F)C1 322.8, S-H in hydrogen sulfide, S 380.5
  formed: N-S in FC1CCN(S)C1 247.9, C-H in methane, C 438.0